Enthalpies of homolysis, calculated (isolated molecules, 298.15 K, from a machine-learned potential, ±3 kJ/mol)

CC(=O)Nc1ccc2ccc(S(C)(=O)=O)nc2c1

bond: radicals formed; enthalpy of homolysis (kJ/mol)
- C-S: CC(=O)Nc1ccc2ccc([S](=O)=O)nc2c1 + methyl radical, [CH3]; 303.7
- C-S: CC(=O)Nc1ccc2cc[c]nc2c1 + C[S](=O)=O; 316.0
- C-N: acetyl radical, C[C]=O + CS(=O)(=O)c1ccc2ccc([NH])cc2n1; 348.1
- C-C: methyl radical, [CH3] + CS(=O)(=O)c1ccc2ccc(N[C]=O)cc2n1; 370.5
- N-H: CC(=O)[N]c1ccc2ccc(S(C)(=O)=O)nc2c1 + hydrogen atom, [H]; 405.7
- C-H: [CH2]C(=O)Nc1ccc2ccc(S(C)(=O)=O)nc2c1 + hydrogen atom, [H]; 410.1
- C-H: [CH2]S(=O)(=O)c1ccc2ccc(NC(C)=O)cc2n1 + hydrogen atom, [H]; 438.3
- C-N: CC([NH])=O + CS(=O)(=O)c1ccc2cc[c]cc2n1; 462.0
- C-H: CC(=O)Nc1ccc2[c]cc(S(C)(=O)=O)nc2c1 + hydrogen atom, [H]; 472.0
- C-H: CC(=O)Nc1c[c]c2ccc(S(C)(=O)=O)nc2c1 + hydrogen atom, [H]; 474.0
- C-H: CC(=O)Nc1[c]cc2ccc(S(C)(=O)=O)nc2c1 + hydrogen atom, [H]; 474.7
- C-H: CC(=O)Nc1[c]c2nc(S(C)(=O)=O)ccc2cc1 + hydrogen atom, [H]; 483.9
- C-H: CC(=O)Nc1ccc2c[c]c(S(C)(=O)=O)nc2c1 + hydrogen atom, [H]; 485.2

COC(=O)CNC(=O)c1cccc(N(C)C)c1

- C-N: C[N]c1cccc(C(=O)NCC(=O)OC)c1 + methyl radical, [CH3]; 296.1
- C-H: COC(=O)[CH]NC(=O)c1cccc(N(C)C)c1 + hydrogen atom, [H]; 349.4
- C-C: CO[C]=O + [CH2]NC(=O)c1cccc(N(C)C)c1; 364.2
- C-O: methyl radical, [CH3] + CN(C)c1cccc(C(=O)NCC([O])=O)c1; 375.0
- C-H: [CH2]N(C)c1cccc(C(=O)NCC(=O)OC)c1 + hydrogen atom, [H]; 377.1
- C-N: [CH2]C(=O)OC + CN(C)c1cccc(C([NH])=O)c1; 381.0
- C-N: COC(=O)CNC(=O)c1c[c]ccc1 + C[N]C; 398.9
- C-N: COC(=O)C[NH] + CN(C)c1cccc([C]=O)c1; 405.2
- C-H: [CH2]OC(=O)CNC(=O)c1cccc(N(C)C)c1 + hydrogen atom, [H]; 417.6
- C-O: methoxy radical, C[O] + CN(C)c1cccc(C(=O)NC[C]=O)c1; 427.3
- C-C: COC(=O)CN[C]=O + CN(C)c1c[c]ccc1; 428.7
- N-H: COC(=O)C[N]C(=O)c1cccc(N(C)C)c1 + hydrogen atom, [H]; 455.1
- C-H: COC(=O)CNC(=O)c1[c]c(N(C)C)ccc1 + hydrogen atom, [H]; 461.5
- C-H: COC(=O)CNC(=O)c1cc[c]c(N(C)C)c1 + hydrogen atom, [H]; 466.2
- C-H: COC(=O)CNC(=O)c1[c]ccc(N(C)C)c1 + hydrogen atom, [H]; 469.9
- C-H: COC(=O)CNC(=O)c1c[c]cc(N(C)C)c1 + hydrogen atom, [H]; 470.4